## Computed conformers of CC(C)[C@@H]1C[C@@H](N)[C@H](F)[C@H](CO[C@H]2CCCCO2)N1CO (isolated molecules, atoms numbered as in the SMILES, hydrogens last, ±0.004 eV)

conformer	shape	energy above the lowest (eV)
1	C1-C2-C4-C5 -175°; C5-C6-N7-H33 -47°; C8-C10-C11-O12 155°; C10-C11-O12-C13 -70°; C11-O12-C13-C14 -37°; hydrogen bond O21-H···O18 1.90 Å	0.000
2	C1-C2-C4-C5 -173°; C5-C6-N7-H33 -57°; C8-C10-C11-O12 52°; C10-C11-O12-C13 75°; C11-O12-C13-C14 157°	0.104
3	C1-C2-C4-C5 61°; C5-C6-N7-H33 180°; C8-C10-C11-O12 155°; C10-C11-O12-C13 -92°; C11-O12-C13-C14 168°; hydrogen bond O21-H···O12 2.13 Å	0.120
4	C1-C2-C4-C5 -66°; C5-C6-N7-H33 -167°; C8-C10-C11-O12 153°; C10-C11-O12-C13 162°; C11-O12-C13-C14 69°; hydrogen bond O21-H···O12 2.10 Å	0.184
5	C1-C2-C4-C5 -17°; C5-C6-N7-H33 55°; C8-C10-C11-O12 170°; C10-C11-O12-C13 164°; C11-O12-C13-C14 176°	0.205